## Reaction enthalpies from bond strengths, calculated (isolated molecules, 298.15 K, bond dissociation enthalpies in kJ/mol, ±2 kJ/mol)

CC(C[N+](=O)[O-])CC(F)(F)F + chloromethane, CCl → methane, C + CC(Cl)(C[N+](=O)[O-])CC(F)(F)F: ΔH -11.1 kJ/mol
  broken: H-C in CC(C[N+](=O)[O-])CC(F)(F)F 402.3, C-Cl in chloromethane, CCl 349.7
  formed: H-C in methane, C 438.0, C-Cl in CC(Cl)(C[N+](=O)[O-])CC(F)(F)F 325.1